# Computed isomers (gas phase, 298.15 K)

## C11H15FN2O2S (±0.7 kcal/mol)

isomer: ΔH relative to the lowest isomer listed (kcal/mol)
- NC1(S(=O)(=O)c2ccc(F)cn2)CCCCC1: 6.0
- C[C@@]1(S(C)(=O)=O)[C@@H](Cc2ccnnc2)C[C@H]1F: 42.6
- CS(=O)(=O)[C@@H]1CCCCCc2c(F)ncnc21: 0.0
- Fc1nnc(CC[C@@H]2C[C@H]3CCOC[C@H]3S2)o1: 25.0

## C7H10N8O2S (±0.3 kcal/mol)

- NCn1ncc(/N=C(\n2ccnc2)S(N)(=O)=O)n1: 2.3
- NCn1ncc(/N=C(/n2ccnc2)S(N)(=O)=O)n1: 0.0

## C13H18O2S (±0.3 kcal/mol)

- c1cc(CO[C@@H]2CC[C@@H]3SCCC[C@H]32)co1: 0.0
- c1cc(CO[C@@H]2CC[C@@H]3SCCC[C@@H]32)co1: 2.0
- c1cc(CO[C@@H]2CC[C@H]3SCCC[C@@H]23)co1: 0.8
- c1cc(CO[C@@H]2CC[C@H]3SCCC[C@H]23)co1: 0.0

## C7H11ClO (±0.19 kcal/mol)

- C[C@@H]1C[C@@H](Cl)CCC1=O: 0.0
- C[C@@H]1C[C@H](Cl)CCC1=O: 0.6